## Enthalpies of isomers, calculated (isolated molecules, 298.15 K)

### C19H20N2O (±0.3 kcal/mol)

isomer: relative enthalpy (kcal/mol)
- C(#C[C@@H]1CCCC[C@H]2c3ccccc3C[C@H]2C1)c1ncon1: 2.2
- C(#C[C@@H]1CCCC[C@@H]2c3ccccc3C[C@H]2C1)c1ncon1: 0.7
- C(#C[C@@H]1CCCC[C@H]2c3ccccc3C[C@@H]2C1)c1ncon1: 0.7
- C(#C[C@@H]1CCCC[C@@H]2c3ccccc3C[C@@H]2C1)c1ncon1: 0.0

### C9H8O2S (±0.5 kcal/mol)

- CC#Cc1ccc(C(=O)OC)s1: 24.0
- CSc1ccc(-c2ccco2)o1: 21.4
- OCc1cc2ccc(S)cc2o1: 1.4
- O=CCC(=O)c1cccc(S)c1: 0.0

### C15H24N2O4S (±0.3 kcal/mol)

- NS(=O)(=O)c1cccc(CCC[C@@H]2C[C@@H](CCO)OCN2)c1: 11.1
- NS(=O)(=O)c1cccc(CCC[C@@H]2C[C@H](CCO)OCN2)c1: 0.0

### C6H11NO3S2 (±0.5 kcal/mol)

- CS(=O)(=O)[C@@H]1C[C@@H](/C=N/O)CS1: 38.6
- NS(=O)(=O)[C@@H]1[C@H]2CCS[C@]21CO: 17.8
- C[C@@]1(S(C)(=O)=O)N[C@@H](C=O)CS1: 10.9
- NS(=O)(=O)[C@@]12CCO[C@@H]1SCC2: 2.2
- NS(=O)(=O)[C@@]12CCS[C@@H]1CCO2: 0.0

### C6H9F (±0.17 kcal/mol)

- C=C(F)/C=C\CC: 2.9
- C=C(F)/C=C/CC: 0.0

### C6H12OSi (±0.18 kcal/mol)

- [SiH3]CO/C=C\C1CC1: 0.3
- [SiH3]CO/C=C/C1CC1: 0.0

### C15H18O (±0.7 kcal/mol)

- C=C(CO/C=C\C1CCC1)c1ccccc1: 11.8
- C=C(CO/C=C\c1ccccc1)C1CCC1: 10.3
- C=C[C@@H](OC/C=C/c1ccccc1)C(=C)C: 7.1
- C=C(/C=C/c1ccc(OC)cc1)C1CCC1: 6.7
- C=C(C)C(=C)CO/C=C/c1ccc(C)cc1: 0.0

### C3H5ClOS (±0.3 kcal/mol)

- C[S@@](=O)/C=C/Cl: 37.0
- SCO/C=C\Cl: 31.0
- OCC(=S)CCl: 21.6
- O[C@@H]1CS[C@@H]1Cl: 17.5
- CC(=S)OCCl: 13.8
- O=C[C@@H](Cl)CS: 11.1
- OC(=S)CCCl: 4.2
- CSCC(=O)Cl: 2.5
- CC(=O)SCCl: 1.3
- O=C(S)CCCl: 0.0